Geometry, computed (gas phase, Å, at the energy minimum)

**O=C1OC[C@@H](CCO)[C@@H]1c1ccc(F)cc1, C12H13FO3**

29
O=C1OC[C@@H](CCO)[C@@H]1c1ccc(F)cc1
C 0.681 0.279 -0.965
H -1.354 -1.349 3.970
H -2.343 1.135 -0.191
C 1.484 -0.987 -0.723
O 0.720 2.600 -1.378
C 0.094 2.450 -0.189
C -3.150 0.006 1.432
C -0.789 0.460 1.133
H 2.438 1.452 -1.482
C 0.331 1.034 0.322
H 2.451 -0.727 -0.282
O -0.531 3.328 0.327
H 0.761 -2.077 -2.425
H 2.682 -1.564 -3.648
H 0.951 -1.605 0.004
C -2.113 0.577 0.706
H 0.497 -0.320 2.660
C -1.548 -0.814 3.052
H -0.255 0.026 -1.472
H 1.304 1.275 -2.830
C -2.844 -0.682 2.593
O 2.508 -1.041 -2.864
C 1.385 1.378 -1.755
H 1.234 1.090 0.942
F -3.843 -1.232 3.302
H -4.179 0.097 1.119
C 1.719 -1.814 -1.966
C -0.524 -0.235 2.310
H 2.236 -2.740 -1.701

Rotational constants (GHz): 0.835, 0.307, 0.247

**O=C1OC[C@@H](CCO)[C@H]1c1ccc(F)cc1, C12H13FO3**

29
O=C1OC[C@@H](CCO)[C@H]1c1ccc(F)cc1
C -1.200 1.525 0.668
H 2.166 1.693 0.401
O -0.414 -2.911 -1.973
H 1.768 -0.595 -1.054
F -0.841 4.702 -1.004
C 0.520 -0.204 1.384
H -2.565 3.050 -0.027
O -0.504 -0.200 3.605
H 1.573 3.849 -0.686
H -1.991 0.902 1.065
H 1.072 -2.181 0.789
C 0.132 1.129 0.786
O -1.327 -1.523 1.999
H 1.219 -2.035 -2.908
C 0.793 -1.090 -1.034
C 1.127 1.976 0.299
H -0.380 -3.659 -2.570
C 0.809 3.185 -0.310
C -1.029 -1.836 0.624
H 1.602 -3.028 -1.492
H -1.186 -2.898 0.485
C -0.455 -0.606 2.481
C 0.417 -1.392 0.408
C -0.523 3.535 -0.420
H -1.718 -1.288 -0.020
C 0.879 -2.320 -1.910
H 0.076 -0.390 -1.468
C -1.538 2.730 0.063
H 1.515 -0.120 1.818

Rotational constants (GHz): 0.712, 0.363, 0.283

**N/N=C/C=C\OC(F)(F)F, C4H5F3N2O**

15
N/N=C/C=C\OC(F)(F)F
H -0.103 -1.785 1.335
C -1.252 -0.206 0.392
F 2.967 -0.352 -1.870
H 2.070 -1.161 0.398
H -3.323 1.056 0.299
H -4.169 0.027 1.310
O 1.295 0.477 -0.659
F 2.475 1.745 -1.939
C -0.034 -0.931 0.678
C 2.528 0.686 -1.158
C 1.164 -0.618 0.184
F 3.428 0.907 -0.198
N -2.348 -0.587 0.939
N -3.483 0.094 0.576
H -1.215 0.647 -0.287

Rotational constants (GHz): 3.482, 0.511, 0.483

**N/N=C\C=C\OC(F)(F)F, C4H5F3N2O**

15
N/N=C\C=C\OC(F)(F)F
H -2.021 -3.354 1.704
O 1.482 1.190 0.006
H 0.146 -0.585 1.265
F 2.228 1.782 -2.005
C -1.543 -0.913 -0.123
N -2.165 -1.892 0.429
F 3.074 2.626 -0.213
C -0.291 -0.316 0.313
F 1.102 3.202 -0.862
N -1.595 -2.455 1.556
C 0.308 0.613 -0.431
C 1.962 2.190 -0.764
H -0.588 -2.554 1.501
H -0.065 0.957 -1.385
H -2.033 -0.491 -0.992

Rotational constants (GHz): 4.171, 0.471, 0.457

**O=S(=O)(c1ccccc1)[C@@]12CCCCO[C@@H]1CN[C@@H]1CCSC[C@@H]12, C18H25NO3S2**

49
O=S(=O)(c1ccccc1)[C@@]12CCCCO[C@@H]1CN[C@@H]1CCSC[C@@H]12
H -1.021 -1.899 2.053
H 0.878 0.269 1.196
H -1.893 -0.359 -3.279
C 1.777 -2.229 2.319
H -1.489 1.278 0.292
C 0.330 -0.638 0.930
C 1.335 -1.808 0.914
H 2.757 -2.705 2.249
H -3.615 -0.171 -3.133
H 2.425 -0.248 2.902
C -0.315 -0.362 -0.475
H -3.465 1.065 -1.144
C 1.327 4.555 0.882
C 0.503 -2.721 -1.136
C -2.496 0.750 -1.539
C -2.708 -0.371 -2.558
O -1.816 -2.164 -1.074
S 0.146 -0.501 3.671
H -2.075 1.606 -2.062
C 0.290 4.421 -0.037
C 1.827 -1.072 3.297
C 1.023 2.188 -0.516
H 2.778 1.508 0.504
H -2.948 -2.491 -2.769
C 0.135 3.236 -0.744
C 2.224 3.511 1.086
C -1.654 0.381 -0.311
H 3.039 3.624 1.786
H 2.216 -1.481 0.350
H -0.648 3.126 -1.480
O 2.137 0.039 -1.424
O 0.226 1.000 -2.680
H 0.128 -3.630 -1.605
H -1.503 -0.200 2.063
H 1.428 -2.417 -1.640
H -2.265 -0.288 0.290
H 1.267 -3.778 0.422
H -0.392 5.242 -0.208
H 1.443 5.478 1.431
H 1.075 -2.976 2.697
H 2.263 -1.376 4.246
C -0.537 -1.639 -1.357
C 2.077 2.322 0.382
H -0.471 -1.347 -2.405
C -0.654 -0.874 2.079
C -2.863 -1.759 -1.960
N 0.697 -2.954 0.282
S 0.849 0.679 -1.424
H -3.774 -1.818 -1.362

Rotational constants (GHz): 0.254, 0.233, 0.161

**N#C[C@@H]1CCN(O)C(=O)C1, C6H8N2O2**

18
N#C[C@@H]1CCN(O)C(=O)C1
H -0.247 -1.726 -0.501
N -0.201 -2.959 2.379
H 1.336 0.089 1.365
H 2.136 1.146 -0.675
H 1.352 -0.064 -1.693
O 0.135 2.280 -1.763
C -1.157 0.955 -0.384
C 1.275 0.484 -0.750
C -0.171 -2.189 1.517
C 1.220 -0.464 0.433
C -0.124 -1.193 0.445
O -2.127 1.587 -0.791
H -1.247 0.240 1.609
N 0.088 1.307 -0.769
H -0.813 2.505 -1.842
H 2.042 -1.174 0.361
C -1.263 -0.181 0.603
H -2.235 -0.644 0.457

Rotational constants (GHz): 2.972, 0.877, 0.697